**Geometry and vibrations (calculated, isolated molecules, Å, at the energy minimum)**

O=C[C@@]1(O[C@H]2C[C@@H]2O)CS[C@H]2CCC[C@@H]21, C11H16O3S:

31
O=C[C@@]1(O[C@H]2C[C@@H]2O)CS[C@H]2CCC[C@@H]21 C11H16O3S
H -1.69 -1.53 -1.69
C 0.75 -1.53 2.84
H 1.71 3.31 -1.10
C -0.31 -1.35 1.83
C -2.42 0.04 0.22
H 0.24 2.32 0.43
H 1.60 0.43 -0.63
S 0.69 -1.24 -2.08
C -0.97 -0.22 -0.16
H 0.32 -3.48 1.87
H 0.45 3.58 -2.28
O -3.35 -0.13 -0.52
H -0.73 -2.37 -0.46
C 1.35 1.59 -2.41
H -1.32 -1.60 2.14
C -0.18 2.33 -0.58
H -1.08 2.95 -0.56
O 0.33 -1.95 4.10
C 0.68 -2.48 1.68
H 1.42 -2.37 0.90
C 0.87 2.84 -1.61
H -1.09 0.93 -1.93
O -0.17 -0.22 1.02
C -0.81 -1.46 -1.05
H 0.98 -2.56 4.45
H 1.55 -0.79 2.83
H 0.81 1.51 -3.36
H -2.55 0.46 1.24
C -0.44 0.91 -1.04
C 0.93 0.45 -1.50
H 2.41 1.62 -2.63

Vibrational wavenumbers, cm⁻¹: 42, 57, 60, 73, 109, 126, 160, 202, 210, 230, 268, 307, 326, 339, 358, 402, 430, 469, 479, 529, 595, 614, 649, 755, 760, 789, 807, 827, 878, 896, 900, 919, 943, 950, 984, 989, 1005, 1023, 1038, 1057, 1085, 1094, 1120, 1129, 1139, 1169, 1174, 1179, 1194, 1204, 1236, 1254, 1259, 1273, 1280, 1293, 1302, 1313, 1328, 1348, 1358, 1363, 1387, 1406, 1430, 1486, 1494, 1506, 1513, 1521, 1779, 2934, 3025, 3051, 3061, 3065, 3074, 3090, 3104, 3118, 3130, 3133, 3139, 3148, 3151, 3240, 3836
Zero-point energy: 678.7 kJ/mol
Entropy at 298.15 K (vibrations below 60 cm^-1 counted as 60): 510.7 J/(mol K)
Rotational constants (GHz): 0.753, 0.373, 0.353

C#Cn1cnnc1C(=O)c1cn[nH]n1, C7H4N6O:

18
C#Cn1cnnc1C(=O)c1cn[nH]n1 C7H4N6O
H -0.79 2.64 0.32
C 0.74 -0.02 -0.12
O 1.57 -0.87 -0.38
N 1.05 3.64 0.08
C -2.43 -1.65 0.41
H 3.06 3.70 -0.24
C 0.26 2.57 0.14
N 2.25 3.12 -0.15
N -1.65 0.36 0.50
N -1.10 -1.73 0.07
C -0.66 -0.42 0.15
C 1.06 1.42 -0.06
C -0.44 -2.86 -0.26
C 0.06 -3.92 -0.54
H 0.54 -4.83 -0.79
H -3.06 -2.52 0.44
N -2.77 -0.42 0.67
N 2.33 1.81 -0.24

Vibrational wavenumbers, cm⁻¹: 21, 47, 108, 134, 156, 168, 233, 241, 318, 402, 425, 528, 567, 595, 603, 621, 668, 670, 680, 693, 727, 796, 861, 910, 916, 968, 991, 1043, 1056, 1147, 1208, 1217, 1236, 1265, 1335, 1369, 1395, 1424, 1474, 1510, 1535, 1553, 1736, 2228, 3283, 3307, 3469, 3665
Zero-point energy: 308.0 kJ/mol
Entropy at 298.15 K (vibrations below 60 cm^-1 counted as 60): 441.1 J/(mol K)
Rotational constants (GHz): 1.563, 0.470, 0.362